## Vibrations, calculated (isolated molecules, harmonic)

### CC(C)(C)c1cncc(C2CC2)c1, C12H17N

Frequencies (harmonic, cm-1): 36, 67, 107, 120, 168, 233, 240, 278, 308, 317, 332, 342, 354, 386, 386, 454, 504, 540, 566, 629, 681, 735, 786, 819, 831, 889, 892, 933, 941, 947, 952, 958, 963, 970, 1040, 1051, 1053, 1054, 1076, 1088, 1134, 1143, 1170, 1206, 1223, 1238, 1247, 1253, 1282, 1314, 1356, 1400, 1402, 1415, 1430, 1471, 1476, 1478, 1488, 1490, 1496, 1511, 1514, 1520, 1527, 1615, 1646, 3028, 3030, 3034, 3104, 3105, 3111, 3112, 3114, 3115, 3143, 3146, 3155, 3163, 3170, 3197, 3230, 3243
Zero-point energy: 692 kJ/mol
Entropy at 298.15 K (vibrations below 60 cm^-1 counted as 60): 460.8 J/(mol K)
Rotational constants (GHz): 1.306, 0.539, 0.430

### CC(C)(C)c1cncc(S(C)(=O)=O)c1, C10H15NO2S

Frequencies (harmonic, cm-1): 29, 40, 97, 113, 135, 209, 233, 235, 250, 269, 288, 316, 319, 321, 336, 360, 382, 420, 436, 484, 518, 543, 546, 608, 669, 727, 770, 810, 895, 925, 948, 958, 962, 969, 975, 978, 990, 1038, 1052, 1055, 1132, 1136, 1185, 1211, 1239, 1247, 1275, 1314, 1349, 1352, 1381, 1403, 1405, 1434, 1447, 1459, 1462, 1473, 1489, 1491, 1497, 1512, 1515, 1527, 1606, 1632, 3031, 3031, 3035, 3060, 3108, 3109, 3111, 3114, 3116, 3118, 3166, 3176, 3192, 3196, 3200
Zero-point energy: 629 kJ/mol
Entropy at 298.15 K (vibrations below 60 cm^-1 counted as 60): 493.6 J/(mol K)
Rotational constants (GHz): 1.206, 0.368, 0.322

### CC(C)c1cncc(C#N)c1, C9H10N2

Frequencies (harmonic, cm-1): 33, 105, 116, 159, 221, 234, 267, 304, 305, 380, 459, 470, 510, 546, 582, 622, 697, 725, 878, 918, 934, 950, 952, 975, 982, 1043, 1099, 1142, 1152, 1182, 1212, 1251, 1283, 1340, 1350, 1384, 1406, 1425, 1459, 1480, 1493, 1499, 1512, 1516, 1611, 1642, 2282, 3035, 3036, 3041, 3109, 3114, 3121, 3123, 3163, 3190, 3193
Zero-point energy: 450 kJ/mol
Entropy at 298.15 K (vibrations below 60 cm^-1 counted as 60): 416.8 J/(mol K)
Rotational constants (GHz): 1.841, 0.737, 0.593

### CCc1cncc(C)c1, C8H11N

Frequencies (harmonic, cm-1): 28, 34, 128, 210, 215, 283, 311, 393, 451, 518, 541, 594, 719, 734, 790, 888, 924, 944, 965, 998, 1021, 1050, 1067, 1080, 1094, 1188, 1193, 1255, 1295, 1297, 1353, 1368, 1414, 1420, 1460, 1482, 1495, 1495, 1505, 1511, 1516, 1623, 1649, 3038, 3043, 3045, 3085, 3110, 3118, 3120, 3130, 3152, 3154, 3160
Zero-point energy: 453 kJ/mol
Entropy at 298.15 K (vibrations below 60 cm^-1 counted as 60): 391.8 J/(mol K)
Rotational constants (GHz): 2.931, 1.173, 0.902

### CCc1cncc(C=O)c1, C8H9NO

Frequencies (harmonic, cm-1): 28, 114, 125, 170, 235, 236, 303, 361, 446, 450, 512, 589, 663, 724, 744, 792, 909, 945, 965, 979, 1012, 1025, 1044, 1080, 1095, 1172, 1184, 1261, 1283, 1301, 1342, 1368, 1415, 1418, 1464, 1493, 1498, 1506, 1515, 1623, 1645, 1755, 2942, 3040, 3048, 3088, 3121, 3124, 3155, 3161, 3183
Zero-point energy: 405 kJ/mol
Entropy at 298.15 K (vibrations below 60 cm^-1 counted as 60): 396.4 J/(mol K)
Rotational constants (GHz): 2.138, 0.956, 0.698

### CCc1cncc(CC)c1, C9H13N

Frequencies (harmonic, cm-1): 28, 36, 115, 146, 198, 229, 283, 314, 325, 397, 479, 517, 563, 625, 718, 736, 788, 793, 902, 906, 944, 967, 983, 1018, 1043, 1073, 1086, 1094, 1094, 1189, 1192, 1251, 1283, 1290, 1302, 1349, 1365, 1372, 1413, 1414, 1468, 1488, 1495, 1497, 1504, 1504, 1514, 1515, 1622, 1648, 3038, 3038, 3044, 3044, 3084, 3084, 3118, 3118, 3121, 3121, 3148, 3152, 3156
Zero-point energy: 528 kJ/mol
Entropy at 298.15 K (vibrations below 60 cm^-1 counted as 60): 409.2 J/(mol K)
Rotational constants (GHz): 2.275, 0.851, 0.682